Calculated conformers (isolated molecules, atoms numbered as in the SMILES, hydrogens last, ±0.4 kJ/mol):

CC[C@@H]1CS[C@H](Cl)[C@](F)(NC(=O)CCNC(C)=O)C1:

| conformer | shape | relative energy (kJ/mol) |
| --- | --- | --- |
| 1 | C1-C2-C3-C4 64°; C6-C8-N10-C11 45°; C8-N10-C11-O12 6°; N10-C11-C13-C14 68°; C11-C13-C14-N15 -133°; C2 on C3 equatorial; Cl7 on C6 axial; F9 on C8 axial; N10 on C8 equatorial; hydrogen bond N10-H···O18 1.94 Å | 0.00 |
| 2 | C1-C2-C3-C4 -175°; C6-C8-N10-C11 49°; C8-N10-C11-O12 -4°; N10-C11-C13-C14 -169°; C11-C13-C14-N15 61°; C2 on C3 equatorial; Cl7 on C6 axial; F9 on C8 axial; N10 on C8 equatorial | 0.68 |
| 3 | C1-C2-C3-C4 -175°; C6-C8-N10-C11 -106°; C8-N10-C11-O12 -6°; N10-C11-C13-C14 -148°; C11-C13-C14-N15 56°; C2 on C3 equatorial; Cl7 on C6 axial; F9 on C8 axial; N10 on C8 equatorial | 10.26 |
| 4 | C1-C2-C3-C4 -173°; C6-C8-N10-C11 48°; C8-N10-C11-O12 -2°; N10-C11-C13-C14 -123°; C11-C13-C14-N15 -177°; C2 on C3 equatorial; Cl7 on C6 axial; F9 on C8 axial; N10 on C8 equatorial | 10.59 |
| 5 | C1-C2-C3-C4 -167°; C6-C8-N10-C11 -171°; C8-N10-C11-O12 7°; N10-C11-C13-C14 165°; C11-C13-C14-N15 -61° | 24.17 |

CNC(=O)c1cccc(C[C@@H](O)OCc2cc3cnsc3cn2)c1:

| conformer | shape | relative energy (kJ/mol) |
| --- | --- | --- |
| 1 | C1-N2-C3-O4 -2°; N2-C3-C5-C6 28°; C8-C9-C10-C11 96°; C9-C10-C11-O12 -60°; C10-C11-O12-H35 56° | 0.00 |
| 2 | C1-N2-C3-O4 5°; N2-C3-C5-C6 -24°; C8-C9-C10-C11 105°; C9-C10-C11-O12 170°; C10-C11-O12-H35 62° | 0.96 |
| 3 | C1-N2-C3-O4 -6°; N2-C3-C5-C6 -153°; C8-C9-C10-C11 104°; C9-C10-C11-O12 -56°; C10-C11-O12-H35 47° | 10.01 |
| 4 | C1-N2-C3-O4 -1°; N2-C3-C5-C6 -153°; C8-C9-C10-C11 116°; C9-C10-C11-O12 -47°; C10-C11-O12-H35 65° | 15.63 |
| 5 | C1-N2-C3-O4 -6°; N2-C3-C5-C6 -159°; C8-C9-C10-C11 -65°; C9-C10-C11-O12 -169°; C10-C11-O12-H35 55°; hydrogen bond O12-H···N23 2.10 Å | 20.11 |

CO[C@@]1(NC(C)=O)C[C@@]23CC[C@@H]2C[C@@H]3CCCN1:

| conformer | shape | relative energy (kJ/mol) |
| --- | --- | --- |
| 1 | C1-O2-C3-N4 51°; O2-C3-N4-C5 62°; C3-N4-C5-C6 -168° | 0.00 |
| 2 | C1-O2-C3-N4 57°; O2-C3-N4-C5 62°; C3-N4-C5-C6 -20° | 1.23 |
| 3 | C1-O2-C3-N4 -67°; O2-C3-N4-C5 85°; C3-N4-C5-C6 171° | 6.98 |
| 4 | C1-O2-C3-N4 51°; O2-C3-N4-C5 50°; C3-N4-C5-C6 16° | 10.73 |
| 5 | C1-O2-C3-N4 -174°; O2-C3-N4-C5 67°; C3-N4-C5-C6 -163° | 14.94 |

CO[C@@]1(NC(C)=O)C[C@@]23CC[C@H]2C[C@H]3CCCN1:

| conformer | shape | relative energy (kJ/mol) |
| --- | --- | --- |
| 1 | C1-O2-C3-N4 176°; O2-C3-N4-C5 -70°; C3-N4-C5-C6 164°; hydrogen bond N18-H···O7 2.08 Å | 0.00 |
| 2 | C1-O2-C3-N4 172°; O2-C3-N4-C5 -70°; C3-N4-C5-C6 164°; hydrogen bond N18-H···O7 2.08 Å | 0.31 |
| 3 | C1-O2-C3-N4 48°; O2-C3-N4-C5 48°; C3-N4-C5-C6 14° | 5.61 |
| 4 | C1-O2-C3-N4 50°; O2-C3-N4-C5 51°; C3-N4-C5-C6 13° | 11.57 |
| 5 | C1-O2-C3-N4 -178°; O2-C3-N4-C5 55°; C3-N4-C5-C6 3° | 12.81 |

CO[C@@]1(NC(C)=O)C[C@]23CC[C@@H]2C[C@@H]3CCCN1:

| conformer | shape | relative energy (kJ/mol) |
| --- | --- | --- |
| 1 | C1-O2-C3-N4 73°; O2-C3-N4-C5 -175°; C3-N4-C5-C6 -171°; hydrogen bond N18-H···O7 2.08 Å | 0.00 |
| 2 | C1-O2-C3-N4 57°; O2-C3-N4-C5 48°; C3-N4-C5-C6 16° | 18.41 |
| 3 | C1-O2-C3-N4 -52°; O2-C3-N4-C5 85°; C3-N4-C5-C6 -171° | 24.11 |
| 4 | C1-O2-C3-N4 -46°; O2-C3-N4-C5 -51°; C3-N4-C5-C6 -11° | 26.31 |
| 5 | C1-O2-C3-N4 49°; O2-C3-N4-C5 61°; C3-N4-C5-C6 -171° | 27.41 |

OCCc1ncccc1[C@@H](O)Cn1ncnn1:

| conformer | shape | relative energy (kJ/mol) |
| --- | --- | --- |
| 1 | H18-O1-C2-C3 59°; O1-C2-C3-C4 -71°; C2-C3-C4-N5 27°; C8-C9-C10-O11 -17°; C9-C10-O11-H27 81°; hydrogen bond O1-H···N5 2.03 Å; hydrogen bond O11-H···N17 2.10 Å | 0.00 |
| 2 | H18-O1-C2-C3 59°; O1-C2-C3-C4 -72°; C2-C3-C4-N5 28°; C8-C9-C10-O11 -16°; C9-C10-O11-H27 81°; hydrogen bond O1-H···N5 2.04 Å; hydrogen bond O11-H···N14 2.09 Å | 0.22 |
| 3 | H18-O1-C2-C3 -63°; O1-C2-C3-C4 68°; C2-C3-C4-N5 -17°; C8-C9-C10-O11 -37°; C9-C10-O11-H27 -58°; hydrogen bond O1-H···N5 2.06 Å | 5.14 |
| 4 | H18-O1-C2-C3 59°; O1-C2-C3-C4 -71°; C2-C3-C4-N5 25°; C8-C9-C10-O11 137°; C9-C10-O11-H27 173°; hydrogen bond O1-H···N5 2.04 Å; hydrogen bond O11-H···N14 2.08 Å | 9.07 |